Conformers, calculated (isolated molecules, atoms numbered as in the SMILES, hydrogens last, from a machine-learned potential, ±0.4 kJ/mol):

CC(=O)N[C@H](O)C(=O)C[Si](C)(C)C:

| conformer | shape | energy above the lowest (kJ/mol) |
| --- | --- | --- |
| 1 | C1-C2-N4-C5 -177°; C2-N4-C5-O6 -59°; N4-C5-O6-H19 59°; N4-C5-C7-O8 -15°; C5-C7-C9-Si10 -109°; hydrogen bond O6-H···O3 2.05 Å | 0.0 |
| 2 | C1-C2-N4-C5 -180°; C2-N4-C5-O6 -58°; N4-C5-O6-H19 60°; N4-C5-C7-O8 -13°; C5-C7-C9-Si10 -105°; hydrogen bond O6-H···O3 2.06 Å | 0.8 |
| 3 | C1-C2-N4-C5 170°; C2-N4-C5-O6 66°; N4-C5-O6-H19 -58°; N4-C5-C7-O8 -30°; C5-C7-C9-Si10 -101°; hydrogen bond O6-H···O3 2.10 Å | 8.4 |
| 4 | C1-C2-N4-C5 -178°; C2-N4-C5-O6 -58°; N4-C5-O6-H19 59°; N4-C5-C7-O8 -10°; C5-C7-C9-Si10 177°; hydrogen bond O6-H···O3 2.08 Å | 10.6 |

CC(=O)N[C@H](O)C(=O)Cc1ccccc1:

| conformer | shape | energy above the lowest (kJ/mol) |
| --- | --- | --- |
| 1 | C1-C2-N4-C5 -179°; C2-N4-C5-O6 -59°; N4-C5-O6-H21 60°; N4-C5-C7-O8 -10°; C5-C7-C9-C10 63°; hydrogen bond O6-H···O3 2.07 Å | 0.0 |
| 2 | C1-C2-N4-C5 -180°; C2-N4-C5-O6 -58°; N4-C5-O6-H21 60°; N4-C5-C7-O8 -11°; C5-C7-C9-C10 63°; hydrogen bond O6-H···O3 2.08 Å | 0.1 |
| 3 | C1-C2-N4-C5 179°; C2-N4-C5-O6 -57°; N4-C5-O6-H21 59°; N4-C5-C7-O8 -11°; C5-C7-C9-C10 66°; hydrogen bond O6-H···O3 2.06 Å | 0.1 |
| 4 | C1-C2-N4-C5 -164°; C2-N4-C5-O6 76°; N4-C5-O6-H21 -124°; N4-C5-C7-O8 135°; C5-C7-C9-C10 -65°; hydrogen bond O6-H···O8 1.98 Å | 8.7 |
| 5 | C1-C2-N4-C5 -169°; C2-N4-C5-O6 75°; N4-C5-O6-H21 -123°; N4-C5-C7-O8 136°; C5-C7-C9-C10 -54°; hydrogen bond O6-H···O8 1.98 Å | 9.5 |

CC(=O)N[C@H](O)C(C)=O:

| conformer | shape | energy above the lowest (kJ/mol) |
| --- | --- | --- |
| 1 | C1-C2-N4-C5 -178°; C2-N4-C5-O6 -59°; N4-C5-O6-H15 60°; N4-C5-C7-C8 168°; hydrogen bond O6-H···O3 2.08 Å | 0.0 |
| 2 | C1-C2-N4-C5 169°; C2-N4-C5-O6 -138°; N4-C5-O6-H15 -123°; N4-C5-C7-C8 -57°; hydrogen bond O6-H···O9 1.96 Å | 7.8 |
| 3 | C1-C2-N4-C5 169°; C2-N4-C5-O6 -138°; N4-C5-O6-H15 -115°; N4-C5-C7-C8 -67°; hydrogen bond O6-H···O9 1.96 Å | 8.8 |
| 4 | C1-C2-N4-C5 -164°; C2-N4-C5-O6 74°; N4-C5-O6-H15 -125°; N4-C5-C7-C8 -49°; hydrogen bond O6-H···O9 1.98 Å | 9.5 |
| 5 | C1-C2-N4-C5 173°; C2-N4-C5-O6 65°; N4-C5-O6-H15 -58°; N4-C5-C7-C8 140°; hydrogen bond O6-H···O3 2.10 Å | 12.4 |

CC(=O)NCC(=O)[C@H](O)C(F)F:

| conformer | shape | energy above the lowest (kJ/mol) |
| --- | --- | --- |
| 1 | C1-C2-N4-C5 -175°; C2-N4-C5-C6 58°; N4-C5-C6-O7 53°; C5-C6-C8-O9 35°; C6-C8-O9-H20 39°; hydrogen bond O9-H···O3 1.86 Å | 0.0 |
| 2 | C1-C2-N4-C5 171°; C2-N4-C5-C6 -66°; N4-C5-C6-O7 -22°; C5-C6-C8-O9 178°; C6-C8-O9-H20 1°; hydrogen bond O9-H···O7 1.98 Å | 0.8 |
| 3 | C1-C2-N4-C5 -179°; C2-N4-C5-C6 -175°; N4-C5-C6-O7 -5°; C5-C6-C8-O9 -178°; C6-C8-O9-H20 -5°; hydrogen bond O9-H···O7 1.98 Å | 2.1 |
| 4 | C1-C2-N4-C5 178°; C2-N4-C5-C6 61°; N4-C5-C6-O7 -149°; C5-C6-C8-O9 -177°; C6-C8-O9-H20 -7°; hydrogen bond O9-H···O7 1.97 Å | 3.9 |
| 5 | C1-C2-N4-C5 176°; C2-N4-C5-C6 -92°; N4-C5-C6-O7 -99°; C5-C6-C8-O9 20°; C6-C8-O9-H20 -58°; hydrogen bond O9-H···O3 1.77 Å | 5.0 |